Bonds broken and formed, calculated (gas phase, 298.15 K, bond dissociation enthalpies in kcal/mol, ±0.6 kcal/mol)

CCC1CCCC(C=O)C1 + BrBr (bromine) -> O=CC1CCCC(CCBr)C1 + Br (hydrogen bromide); broken C-H in CCC1CCCC(C=O)C1 101.3, Br-Br in BrBr (bromine) 46.0; formed C-Br in O=CC1CCCC(CCBr)C1 71.8, H-Br in Br (hydrogen bromide) 87.2; ΔH 147.3 - 159.0 = -11.7 kcal/mol

C#CC(N)NC(=O)c1ccccc1 + N (ammonia) -> C#CC(N)N + NC(=O)c1ccccc1 (carbamoylbenzene); broken C-N in C#CC(N)NC(=O)c1ccccc1 78.5, N-H in N (ammonia) 107.2; formed C-N in C#CC(N)N 70.1, N-H in NC(=O)c1ccccc1 (carbamoylbenzene) 110.4; ΔH 185.7 - 180.5 = 5.2 kcal/mol

CN=C(C=O)Cc1ccc(OC)cc1 + C (methane) -> CCC(C=O)=NC + COc1ccccc1 (anisole); broken C-C in CN=C(C=O)Cc1ccc(OC)cc1 93.3, C-H in C (methane) 104.7; formed C-C in CCC(C=O)=NC 74.5, C-H in COc1ccccc1 (anisole) 113.7; ΔH 198.0 - 188.2 = 9.8 kcal/mol

COP(=O)(OC)OC(C)CCC(C)(C)C + S (hydrogen sulfide) -> CC(S)CCC(C)(C)C + COP(=O)(O)OC; broken C-O in COP(=O)(OC)OC(C)CCC(C)(C)C 94.0, S-H in S (hydrogen sulfide) 90.9; formed C-S in CC(S)CCC(C)(C)C 74.1, O-H in COP(=O)(O)OC 113.7; ΔH 184.9 - 187.8 = -2.9 kcal/mol